Distorted molecules: calculated positions (Å) and forces (meV/Å, ±9); atoms in the order of the SMILES, hydrogens last

O=C(COC(F)(F)F)C[C@H](O)[N+](=O)[O-]:

Energy above the relaxed shape: 1560 meV

O1: at (-0.542, -1.838, 0.656); force (-233, -2772, 310)
C2: at (-0.231, -0.709, 0.476); force (-1921, 1172, -3266)
C3: at (0.023, 0.127, 1.595); force (5471, 4050, 321)
O4: at (-0.085, 1.589, 1.340); force (-2507, -1125, 1066)
C5: at (-1.448, 2.018, 1.664); force (5359, 886, -3922)
F6: at (-2.271, 1.318, 0.975); force (-1957, -1333, -705)
F7: at (-1.473, 3.263, 1.197); force (-444, 155, 691)
F8: at (-1.662, 1.941, 2.891); force (-1014, 51, 3097)
C9: at (-0.331, -0.105, -0.986); force (3255, -2188, 1894)
C10: at (0.538, -0.960, -1.935); force (1180, -910, 2997)
O11: at (0.346, -2.346, -1.902); force (1261, 2681, -4303)
N12: at (2.058, -0.664, -1.479); force (-1497, 109, 105)
O13: at (2.336, -0.923, -0.315); force (122, -121, -253)
O14: at (2.768, -0.115, -2.288); force (364, -19, -163)
H15: at (1.197, 0.050, 1.775); force (-2176, -74, -396)
H16: at (-0.373, -0.139, 2.507); force (-1414, -755, 1717)
H17: at (0.000, 0.893, -0.949); force (379, 1243, -340)
H18: at (-1.285, -0.185, -1.336); force (-2714, -116, -582)
H19: at (0.537, -0.529, -2.866); force (-76, 316, -2504)
H20: at (0.077, -2.518, -1.065); force (-1438, -1250, 4234)

NCCOCOC[SiH3]:

Energy above the relaxed shape: 1713 meV

N1: at (-1.314, -3.026, -0.243); force (-3563, -7537, -3847)
C2: at (-1.476, -1.923, -1.058); force (636, 3141, 204)
C3: at (-1.184, -0.864, -0.028); force (-76, 1715, -430)
O4: at (0.175, -1.017, 0.367); force (-10, 43, -32)
C5: at (0.520, -0.202, 1.444); force (-7, -3, -36)
O6: at (0.478, 1.164, 1.138); force (32, 11, 1)
C7: at (1.457, 1.538, 0.170); force (-17, 3, 1)
Si8: at (1.210, 3.357, -0.227); force (-5, -11, -2)
H9: at (-1.537, -3.967, -1.132); force (301, 2727, 3453)
H10: at (-0.420, -3.371, -0.112); force (2582, 307, 490)
H11: at (-2.497, -1.785, -1.413); force (-5, -290, 153)
H12: at (-0.804, -1.773, -1.911); force (75, -268, 4)
H13: at (-1.347, 0.135, -0.439); force (87, 179, 132)
H14: at (-1.831, -1.001, 0.844); force (-10, -19, -104)
H15: at (-0.180, -0.335, 2.272); force (-9, -4, 9)
H16: at (1.531, -0.500, 1.731); force (-16, 1, -11)
H17: at (1.352, 0.933, -0.736); force (-2, 3, 5)
H18: at (2.465, 1.356, 0.563); force (7, -4, 4)
H19: at (1.377, 4.176, 0.987); force (1, 2, 3)
H20: at (-0.140, 3.565, -0.781); force (3, 4, -2)
H21: at (2.218, 3.758, -1.230); force (-3, 1, 4)

C[S@](=O)CC[C@H](Br)C(F)(F)F:

Energy above the relaxed shape: 230 meV

C1: at (0.383, 2.131, -2.405); force (-1011, -107, -1063)
S2: at (-0.687, 1.028, -1.509); force (119, -384, 222)
O3: at (-1.160, 1.756, -0.306); force (-58, 82, 53)
C4: at (0.639, -0.070, -0.949); force (407, 298, 1056)
C5: at (0.102, -1.109, 0.062); force (1040, 339, 599)
C6: at (-0.126, -0.546, 1.496); force (250, 1011, -2125)
Br7: at (1.551, -0.059, 2.252); force (591, 217, 397)
C8: at (-0.806, -1.501, 2.375); force (-2108, -1347, -1014)
F9: at (-1.021, -1.049, 3.572); force (-101, 325, 1062)
F10: at (-0.182, -2.662, 2.442); force (390, -494, 261)
F11: at (-2.063, -1.799, 1.831); force (1204, 472, 478)
H12: at (1.089, 2.556, -1.736); force (637, 423, 533)
H13: at (-0.289, 2.885, -2.833); force (340, -43, 167)
H14: at (0.847, 1.579, -3.224); force (80, 52, 120)
H15: at (1.450, 0.573, -0.488); force (-851, -743, -533)
H16: at (1.018, -0.590, -1.824); force (103, 38, -117)
H17: at (0.811, -1.954, 0.104); force (-241, 385, 116)
H18: at (-0.824, -1.504, -0.279); force (-902, -309, -375)
H19: at (-0.722, 0.370, 1.414); force (111, -216, 163)

CC(C)COC(=N)CC(F)(F)F:

Energy above the relaxed shape: 878 meV

C1: at (3.307, 0.094, 0.426); force (-62, -191, 26)
C2: at (1.879, 0.625, 0.402); force (-654, 355, 28)
C3: at (1.637, 1.491, -0.827); force (-5, -19, -13)
C4: at (0.923, -0.546, 0.444); force (-1023, -667, -32)
O5: at (-0.530, -0.136, 0.531); force (9657, 8147, 422)
C6: at (-1.395, -0.935, 0.482); force (-6595, -6209, -389)
N7: at (-1.161, -2.179, 0.404); force (-496, -1360, -86)
C8: at (-2.741, -0.258, 0.515); force (-658, -232, -40)
C9: at (-3.226, 0.117, -0.864); force (-48, -161, 148)
F10: at (-3.370, -0.959, -1.645); force (-12, 47, -10)
F11: at (-2.395, 0.953, -1.485); force (67, 64, -60)
F12: at (-4.420, 0.718, -0.791); force (-17, 32, -32)
H13: at (4.023, 0.915, 0.422); force (-61, 22, -1)
H14: at (3.495, -0.515, 1.311); force (5, 12, -15)
H15: at (3.501, -0.521, -0.454); force (0, 8, 17)
H16: at (1.709, 1.226, 1.299); force (43, 41, 16)
H17: at (2.314, 2.343, -0.837); force (6, 24, -2)
H18: at (1.814, 0.911, -1.736); force (-6, 7, 11)
H19: at (0.615, 1.861, -0.857); force (-13, 7, 1)
H20: at (1.107, -1.194, 1.302); force (-103, 46, -49)
H21: at (1.001, -1.156, -0.458); force (-49, 28, 78)
H22: at (-2.030, -2.700, 0.358); force (65, -38, -5)
H23: at (-2.686, 0.655, 1.103); force (11, 6, 9)
H24: at (-3.486, -0.920, 0.948); force (-54, 34, -19)

COC[C@H]1CC[C@H]1CCO:

Energy above the relaxed shape: 973 meV

C1: at (-2.689, -0.095, -1.506); force (2685, 3171, -1208)
O2: at (-1.773, 0.204, -0.444); force (546, -2176, 176)
C3: at (-1.022, -1.022, -0.116); force (-1204, 201, 395)
C4: at (-0.130, -0.806, 1.097); force (-2222, 2304, -58)
C5: at (0.724, -1.975, 1.328); force (2051, -1129, 2226)
C6: at (1.892, -1.307, 0.553); force (-1662, 1070, 2222)
C7: at (1.117, 0.056, 0.799); force (1445, -772, -350)
C8: at (1.189, 1.032, -0.374); force (1522, 1351, 2221)
C9: at (0.533, 2.336, 0.061); force (-258, 1384, 1760)
O10: at (0.496, 3.333, -0.981); force (-593, -1291, 98)
H11: at (-3.326, -0.871, -1.283); force (-1799, -1478, 755)
H12: at (-3.141, 0.918, -1.686); force (-166, -1378, -95)
H13: at (-2.106, -0.399, -2.422); force (-521, 329, 650)
H14: at (-1.737, -1.864, 0.168); force (579, 985, -571)
H15: at (-0.443, -1.342, -1.003); force (-213, 107, 269)
H16: at (-0.769, -0.449, 1.956); force (542, -385, -906)
H17: at (0.418, -2.920, 0.961); force (-549, -974, -332)
H18: at (0.956, -2.105, 2.446); force (-162, 196, -1614)
H19: at (1.899, -1.591, -0.445); force (97, -429, -1877)
H20: at (2.843, -1.379, 0.998); force (1207, -114, 316)
H21: at (1.500, 0.474, 1.748); force (-214, 81, -521)
H22: at (0.711, 0.568, -1.201); force (-268, -46, -1017)
H23: at (2.286, 1.300, -0.566); force (-1437, -735, -123)
H24: at (-0.526, 2.132, 0.448); force (1399, 288, -505)
H25: at (1.125, 2.863, 0.931); force (-1004, -1301, -1576)
H26: at (-0.083, 2.865, -1.600); force (198, 743, -330)

CO/C(CBr)=N/C[Si](C)(C)C:

Energy above the relaxed shape: 1268 meV

C1: at (-0.221, -2.871, 2.184); force (248, -171, 91)
O2: at (0.982, -2.115, 2.084); force (-1356, 1246, -732)
C3: at (0.700, -0.810, 1.552); force (16598, -6637, 5435)
C4: at (2.162, -0.165, 1.577); force (-1628, 221, -272)
Br5: at (2.371, 0.930, 3.175); force (-48, -61, -91)
N6: at (-0.291, -0.422, 1.231); force (-12855, 5563, -4285)
C7: at (-0.413, 0.927, 0.706); force (-659, 299, -223)
Si8: at (-0.578, 0.878, -1.176); force (-23, 11, -148)
C9: at (-2.011, -0.228, -1.627); force (31, 14, 26)
C10: at (-0.869, 2.618, -1.790); force (28, -13, 45)
C11: at (1.001, 0.197, -1.909); force (-13, 19, 26)
H12: at (0.071, -3.822, 2.616); force (-102, -65, 12)
H13: at (-0.942, -2.359, 2.819); force (-44, -54, 46)
H14: at (-0.664, -3.014, 1.200); force (-49, -72, 0)
H15: at (2.257, 0.508, 0.734); force (199, 89, -16)
H16: at (2.972, -0.883, 1.592); force (-319, -203, 23)
H17: at (-1.335, 1.356, 1.109); force (35, 15, -37)
H18: at (0.399, 1.598, 1.009); force (-7, -168, 73)
H19: at (-2.942, 0.140, -1.196); force (-18, 7, 3)
H20: at (-1.847, -1.238, -1.250); force (-8, -9, -11)
H21: at (-2.138, -0.281, -2.709); force (7, -8, 15)
H22: at (-0.034, 3.272, -1.536); force (-10, 3, -5)
H23: at (-1.773, 3.044, -1.354); force (-13, 11, 0)
H24: at (-0.985, 2.633, -2.875); force (6, -11, 12)
H25: at (1.242, -0.781, -1.490); force (18, -6, 0)
H26: at (0.901, 0.074, -2.989); force (-8, 2, 9)
H27: at (1.847, 0.864, -1.732); force (-6, -21, 4)

C=C[C@H](O)C(F)(F)F:

Energy above the relaxed shape: 1516 meV

C1: at (1.281, -0.980, 1.326); force (-1948, -3061, -5343)
C2: at (0.338, -0.104, 0.936); force (1592, 706, 1937)
C3: at (-0.738, -0.100, -0.110); force (3781, -1598, -1477)
O4: at (-0.464, -1.159, -1.071); force (-2838, -42, 1524)
C5: at (-0.763, 1.138, -0.960); force (1791, 2381, 44)
F6: at (-0.863, 2.263, -0.129); force (-553, -1725, -1961)
F7: at (-1.771, 1.041, -1.870); force (2008, 1001, 1318)
F8: at (0.557, 1.374, -1.622); force (-3793, -974, 1231)
H9: at (1.378, -1.931, 0.634); force (41, 1635, 1805)
H10: at (2.062, -0.758, 1.958); force (1100, 442, 1624)
H11: at (0.446, 0.700, 1.636); force (-922, 1246, -235)
H12: at (-1.620, -0.207, 0.450); force (-1733, -476, -187)
H13: at (0.407, -1.065, -1.395); force (1471, 465, -280)

CC/C=C/C[C@H]1CO1:

Energy above the relaxed shape: 5882 meV

C1: at (-2.907, -1.705, 0.306); force (2844, -4332, -9255)
C2: at (-1.276, -2.103, 0.151); force (-7229, 5146, 16273)
C3: at (-0.578, -0.954, 0.819); force (6489, 1746, -5791)
C4: at (0.651, -0.450, 0.126); force (-5305, -2710, -271)
C5: at (1.368, 0.898, 0.508); force (-1518, -6276, 1982)
C6: at (1.082, 1.864, -0.456); force (6131, 3130, -3905)
C7: at (2.317, 2.817, -0.714); force (-7050, -2808, -3727)
O8: at (1.969, 1.682, -1.751); force (-1309, 1363, 3295)
H9: at (-3.003, -1.412, 1.238); force (-1086, 1524, 4145)
H10: at (-3.026, -0.980, -0.598); force (-488, -836, 2174)
H11: at (-3.376, -2.760, -0.039); force (287, 2701, 1299)
H12: at (-1.215, -2.805, 1.218); force (-138, 611, -3165)
H13: at (-0.889, -2.525, -0.537); force (4611, -4987, -9139)
H14: at (-0.804, -0.353, 1.647); force (-1178, 48, 1356)
H15: at (0.749, -1.091, -0.932); force (616, 2241, 2739)
H16: at (0.878, 1.137, 1.449); force (291, 250, 333)
H17: at (2.328, 0.398, 0.689); force (656, 1838, -250)
H18: at (0.102, 2.191, -0.667); force (-823, 325, -107)
H19: at (2.056, 3.676, -1.239); force (46, 1714, -260)
H20: at (3.228, 2.652, -0.396); force (4152, -687, 2275)